Conformers of OC[C@@H]1CCCC[C@@H]1C(F)(F)F, computed (isolated molecules, atoms numbered as in the SMILES, hydrogens last, from a machine-learned potential, ±0.1 kcal/mol):

conformer,shape,energy above the lowest (kcal/mol)
1,H13-O1-C2-C3 -173°; O1-C2-C3-C4 -53°; C7-C8-C9-F10 -175°; C2 on C3 axial; C9 on C8 equatorial,0.00
2,H13-O1-C2-C3 -78°; O1-C2-C3-C4 -151°; C7-C8-C9-F10 -178°; C2 on C3 axial; C9 on C8 equatorial,0.60
3,H13-O1-C2-C3 89°; O1-C2-C3-C4 70°; C7-C8-C9-F10 -177°; C2 on C3 axial; C9 on C8 equatorial,0.76
4,H13-O1-C2-C3 -168°; O1-C2-C3-C4 -173°; C7-C8-C9-F10 168°; C2 on C3 equatorial; C9 on C8 axial,0.87
5,H13-O1-C2-C3 57°; O1-C2-C3-C4 -159°; C7-C8-C9-F10 -174°; C2 on C3 axial; C9 on C8 equatorial,2.27